Bonds broken and formed, calculated (gas phase, 298.15 K, bond dissociation enthalpies in kJ/mol, from a machine-learned potential, ±2 kJ/mol)

FC(F)(F)C1COOO1 + [H][H] (hydrogen) → F (hydrogen fluoride) + FC(F)C1COOO1
Broken: F-C in FC(F)(F)C1COOO1 530.6, H-H in [H][H] (hydrogen) 435.4
Formed: F-H in F (hydrogen fluoride) 570.3, C-H in FC(F)C1COOO1 431.8
ΔH = 966.0 - 1002.1 = -36.1 kJ/mol